# Calculated proton affinities of NC(=O)c1cc(=O)[nH]c(=O)[nH]1 (gas phase, 298.15 K, ±0.5 kcal/mol)

{"ion_formed": "NC(=[OH+])c1cc(=O)[nH]c(=O)[nH]1", "atom": "O", "proton_affinity_kcal_per_mol": 188.7}